## Computed geometry (gas phase, Å, at the energy minimum)

### CN[C@H](B(O)O)C(=O)O, C3H8BNO4

17
CN[C@H](B(O)O)C(=O)O C3H8BNO4
C 1.725 0.465 1.357
N 0.602 0.819 0.493
C -0.102 -0.332 -0.055
B -0.485 -0.203 -1.598
O -1.435 -0.977 -2.160
O 0.208 0.711 -2.329
C -1.365 -0.625 0.738
O -2.071 -1.579 0.504
O -1.645 0.274 1.672
H 1.356 -0.080 2.225
H 2.213 1.371 1.708
H 2.465 -0.161 0.850
H 0.912 1.418 -0.259
H 0.501 -1.248 0.013
H -1.875 -1.520 -1.490
H -0.074 0.728 -3.246
H -0.927 0.940 1.577

Rotational constants (GHz): 1.810, 1.530, 0.936

### CN[C@H](CC(C)=O)C(=O)O, C6H11NO3

21
CN[C@H](CC(C)=O)C(=O)O C6H11NO3
C 2.398 0.651 -1.029
N 1.234 0.806 -0.154
C 0.600 -0.475 0.134
C -0.855 -0.293 0.545
C -1.754 0.171 -0.582
C -3.231 0.152 -0.301
O -1.305 0.535 -1.648
C 1.320 -1.150 1.302
O 1.198 -2.316 1.560
O 2.052 -0.311 2.041
H 2.139 0.182 -1.982
H 3.146 0.034 -0.534
H 2.837 1.627 -1.221
H 0.561 1.392 -0.629
H 0.644 -1.162 -0.717
H -1.242 -1.233 0.942
H -0.929 0.438 1.357
H -3.445 0.638 0.651
H -3.566 -0.882 -0.216
H -3.768 0.644 -1.106
H 1.968 0.553 1.587

Rotational constants (GHz): 1.950, 0.868, 0.673

### COC(=O)[C@H](NB(O)O)C(=O)O, C4H8BNO6

20
COC(=O)[C@H](NB(O)O)C(=O)O C4H8BNO6
C -2.843 0.396 -0.480
O -1.604 -0.076 0.074
C -0.634 -0.294 -0.834
O -0.778 -0.163 -2.017
C 0.668 -0.659 -0.124
N 1.343 0.518 0.343
B 1.070 1.205 1.555
O -0.036 0.954 2.325
O 1.970 2.151 1.962
C 1.548 -1.413 -1.101
O 2.581 -1.001 -1.548
O 1.018 -2.608 -1.397
H -3.238 -0.336 -1.177
H -3.509 0.526 0.365
H -2.682 1.339 -0.995
H 0.424 -1.335 0.698
H 2.153 0.757 -0.208
H -0.715 0.456 1.863
H 1.670 2.597 2.754
H 1.593 -3.016 -2.056

Rotational constants (GHz): 1.009, 0.798, 0.504

### COC(=O)[C@H](NC=O)C(=O)O, C5H7NO5

18
COC(=O)[C@H](NC=O)C(=O)O C5H7NO5
C -0.936 -2.677 -1.463
O -0.635 -1.283 -1.291
C 0.003 -0.990 -0.171
O 0.421 -1.786 0.631
C 0.161 0.508 -0.010
N 1.160 0.740 1.009
C 1.772 1.924 1.145
O 1.460 2.923 0.509
C -1.201 1.128 0.361
O -2.179 0.463 0.554
O -1.195 2.454 0.449
H -1.479 -2.740 -2.397
H -0.017 -3.254 -1.507
H -1.547 -3.024 -0.635
H 0.491 0.950 -0.952
H 1.427 -0.062 1.561
H 2.580 1.927 1.883
H -0.284 2.798 0.322

Rotational constants (GHz): 1.905, 0.779, 0.628